## Calculated heats of reaction (gas phase, 298.15 K, ±0.7 kcal/mol)

reaction	type	reaction enthalpy (kcal/mol)
COC(=O)C1CCC(Cl)CO1 + Cl (hydrogen chloride) → COC(=O)C1CCCCO1 + ClCl (chlorine)	reverse of the chlorination of a saturated carbon	31.1
CO (methanol) + O=C(O)C1CCCCO1 → COC(=O)C1CCCCO1 + O (water)	reverse of the hydrolysis of the C(=O)-O bond	-2.7
CC1CCCCO1 + COC=O (methyl formate) → COC(=O)C1CCCCO1 + C (methane)	reverse of the exchange of groups with methane	-4.0
COC(=O)C1OCCCC1Cl + Cl (hydrogen chloride) → COC(=O)C1CCCCO1 + ClCl (chlorine)	reverse of the chlorination of a saturated carbon	30.7
COC(=O)CCC(=O)c1ccc([N+](=O)[O-])c(Cl)c1 + Cl (hydrogen chloride) → COC(=O)CCC(=O)c1ccc([N+](=O)[O-])cc1 + ClCl (chlorine)	reverse of the chlorination of the aromatic ring	22.0
COC(=O)CCC(=O)c1ccc(N)cc1 + 2 O (water) → COC(=O)CCC(=O)c1ccc([N+](=O)[O-])cc1 + 3 [H][H] (hydrogen)	reverse of the reduction of the nitro group with hydrogen	112.1
COC(=O)CCC(O)(C#N)c1ccc([N+](=O)[O-])cc1 → COC(=O)CCC(=O)c1ccc([N+](=O)[O-])cc1 + C#N (hydrogen cyanide)	reverse of the addition of hydrogen cyanide to the carbonyl group	9.9
COC(=O)CCC(O)c1ccc([N+](=O)[O-])cc1 → COC(=O)CCC(=O)c1ccc([N+](=O)[O-])cc1 + [H][H] (hydrogen)	reverse of the hydrogenation of the C=O bond	14.0
CN(C)c1c(N)oc(O)c1[N+](=O)[O-] + O (water) → CN(C)c1cc(O)oc1N + O[N+](=O)[O-] (nitric acid)	reverse of the nitration of the aromatic ring with nitric acid	35.7
CN(CCl)c1cc(O)oc1N + Cl (hydrogen chloride) → CN(C)c1cc(O)oc1N + ClCl (chlorine)	reverse of the chlorination of a saturated carbon	34.3
CN(C)c1c(N)oc(O)c1Cl + Cl (hydrogen chloride) → CN(C)c1cc(O)oc1N + ClCl (chlorine)	reverse of the chlorination of the aromatic ring	26.6